**Calculated vibrations (isolated molecules, harmonic)**

**COC[C@H](O)/C=C/C#N, C6H9NO2**

Frequencies (harmonic, cm-1): 60, 83, 104, 129, 163, 212, 236, 266, 341, 380, 431, 466, 524, 559, 678, 835, 907, 974, 988, 1006, 1042, 1106, 1161, 1186, 1193, 1231, 1238, 1272, 1294, 1323, 1360, 1408, 1449, 1482, 1502, 1508, 1522, 1698, 2278, 2989, 2993, 3008, 3041, 3069, 3150, 3180, 3217, 3810
Zero-point energy: 383 kJ/mol
Entropy at 298.15 K (vibrations below 60 cm^-1 counted as 60): 414.7 J/(mol K)
Rotational constants (GHz): 5.207, 0.606, 0.568

**COC[C@H](O)/C=C\C#N, C6H9NO2**

Frequencies (harmonic, cm-1): 33, 86, 97, 131, 146, 234, 242, 305, 360, 398, 434, 456, 516, 591, 710, 751, 897, 945, 982, 1003, 1078, 1104, 1135, 1175, 1188, 1216, 1233, 1269, 1286, 1358, 1375, 1420, 1458, 1481, 1502, 1507, 1522, 1677, 2274, 2989, 3007, 3019, 3045, 3068, 3149, 3191, 3216, 3804
Zero-point energy: 383 kJ/mol
Entropy at 298.15 K (vibrations below 60 cm^-1 counted as 60): 413.2 J/(mol K)
Rotational constants (GHz): 2.358, 0.974, 0.762

**OCC1CCSCC1, C6H12OS**

Frequencies (harmonic, cm-1): 90, 129, 203, 236, 244, 282, 306, 412, 430, 459, 549, 678, 714, 797, 814, 920, 940, 942, 1012, 1036, 1067, 1087, 1102, 1110, 1152, 1202, 1221, 1265, 1270, 1284, 1306, 1324, 1341, 1352, 1397, 1411, 1458, 1469, 1476, 1480, 1493, 1525, 2991, 3007, 3016, 3028, 3035, 3036, 3040, 3067, 3090, 3106, 3107, 3860
Zero-point energy: 463 kJ/mol
Entropy at 298.15 K (vibrations below 60 cm^-1 counted as 60): 377.3 J/(mol K)
Rotational constants (GHz): 3.634, 1.025, 0.851

**CC(=O)[SiH2]OCc1ccc(Cl)cc1, C9H11ClO2Si**

Frequencies (harmonic, cm-1): 20, 38, 54, 67, 106, 116, 134, 188, 215, 263, 300, 356, 361, 364, 414, 419, 437, 542, 620, 639, 642, 668, 736, 763, 782, 824, 847, 865, 891, 943, 953, 969, 986, 1000, 1001, 1036, 1104, 1120, 1126, 1188, 1197, 1244, 1272, 1315, 1344, 1383, 1402, 1440, 1461, 1472, 1516, 1532, 1621, 1647, 1694, 2252, 2274, 3032, 3032, 3106, 3106, 3145, 3176, 3184, 3213, 3215
Zero-point energy: 469 kJ/mol
Entropy at 298.15 K (vibrations below 60 cm^-1 counted as 60): 498.8 J/(mol K)
Rotational constants (GHz): 1.024, 0.390, 0.324

**COC/C(CCl)=N\O, C4H8ClNO2**

Frequencies (harmonic, cm-1): 53, 61, 93, 156, 181, 233, 278, 344, 376, 417, 466, 554, 630, 743, 844, 920, 1003, 1020, 1031, 1168, 1185, 1189, 1238, 1264, 1287, 1322, 1399, 1417, 1475, 1482, 1501, 1503, 1520, 1715, 2990, 3002, 3056, 3062, 3118, 3147, 3191, 3845
Zero-point energy: 332 kJ/mol
Entropy at 298.15 K (vibrations below 60 cm^-1 counted as 60): 406.0 J/(mol K)
Rotational constants (GHz): 1.521, 1.468, 0.822

**O/N=C/N[C@H]1C[C@H]2OCCC[C@@]23CCCN[C@H]13, C12H21N3O2**

Frequencies (harmonic, cm-1): 41, 77, 110, 134, 140, 174, 194, 211, 237, 293, 308, 313, 333, 363, 375, 386, 416, 441, 460, 485, 496, 520, 544, 565, 596, 631, 661, 732, 759, 814, 834, 844, 863, 879, 895, 905, 944, 965, 966, 971, 994, 1010, 1032, 1054, 1066, 1073, 1095, 1115, 1126, 1145, 1149, 1176, 1182, 1199, 1211, 1230, 1234, 1245, 1269, 1284, 1289, 1294, 1302, 1310, 1313, 1342, 1354, 1357, 1372, 1374, 1378, 1398, 1411, 1421, 1440, 1456, 1481, 1487, 1491, 1494, 1505, 1512, 1517, 1520, 1522, 1529, 1715, 2879, 2930, 2943, 2990, 3025, 3044, 3046, 3049, 3050, 3051, 3080, 3086, 3094, 3107, 3111, 3113, 3122, 3148, 3526, 3629, 3857
Zero-point energy: 887 kJ/mol
Entropy at 298.15 K (vibrations below 60 cm^-1 counted as 60): 502.2 J/(mol K)
Rotational constants (GHz): 0.796, 0.321, 0.270